Vibrations (calculated, gas phase, harmonic)

**CC(C)(C)/C(O)=C\C(=O)CCN, C9H17NO2**

Frequencies (harmonic, cm-1): 30, 44, 94, 115, 169, 179, 213, 222, 259, 261, 278, 292, 314, 316, 351, 380, 387, 442, 469, 523, 550, 578, 678, 690, 703, 827, 874, 874, 895, 915, 958, 960, 972, 981, 1057, 1060, 1061, 1099, 1124, 1191, 1218, 1229, 1248, 1260, 1262, 1302, 1353, 1388, 1397, 1401, 1430, 1431, 1449, 1469, 1483, 1495, 1498, 1506, 1510, 1518, 1536, 1628, 1657, 1730, 3008, 3030, 3035, 3037, 3046, 3078, 3084, 3103, 3105, 3119, 3122, 3133, 3161, 3163, 3509, 3594, 3798
Zero-point energy: 6.938 eV
Entropy at 298.15 K (vibrations below 60 cm^-1 counted as 60): 482.3 J/(mol K)
Rotational constants (GHz): 1.852, 0.473, 0.426

**CC(C)(C)CC(=O)/C=C(\O)C(C)(C)C, C12H22O2**

Frequencies (harmonic, cm-1): 22, 32, 56, 87, 125, 172, 197, 221, 230, 245, 268, 281, 284, 294, 304, 315, 319, 325, 368, 377, 380, 400, 430, 448, 478, 542, 620, 705, 741, 785, 806, 833, 905, 920, 938, 952, 953, 954, 962, 964, 969, 973, 977, 1051, 1053, 1056, 1064, 1141, 1166, 1232, 1246, 1251, 1262, 1275, 1313, 1323, 1349, 1387, 1397, 1402, 1403, 1408, 1429, 1433, 1466, 1481, 1485, 1486, 1489, 1491, 1497, 1500, 1508, 1511, 1512, 1514, 1522, 1531, 1646, 1675, 3022, 3024, 3032, 3033, 3034, 3038, 3040, 3095, 3096, 3101, 3102, 3104, 3107, 3108, 3109, 3109, 3114, 3115, 3122, 3133, 3136, 3248
Zero-point energy: 8.749 eV
Entropy at 298.15 K (vibrations below 60 cm^-1 counted as 60): 529.2 J/(mol K)
Rotational constants (GHz): 1.359, 0.329, 0.304

**CC(C)(C)CC(=O)/C=C(\O)C(F)F, C9H14F2O2**

Frequencies (harmonic, cm-1): 23, 36, 56, 84, 128, 165, 195, 230, 253, 277, 286, 297, 308, 331, 372, 397, 426, 439, 454, 526, 590, 645, 700, 779, 793, 849, 906, 930, 936, 953, 953, 964, 965, 978, 1054, 1064, 1121, 1135, 1150, 1208, 1232, 1262, 1276, 1319, 1343, 1378, 1390, 1404, 1409, 1418, 1435, 1475, 1485, 1487, 1490, 1492, 1513, 1515, 1522, 1658, 1707, 3024, 3027, 3034, 3043, 3100, 3101, 3104, 3106, 3108, 3108, 3110, 3123, 3188, 3246
Zero-point energy: 6.049 eV
Entropy at 298.15 K (vibrations below 60 cm^-1 counted as 60): 491.8 J/(mol K)
Rotational constants (GHz): 1.464, 0.377, 0.343